# Heats of reaction (computed, gas phase, 298.15 K, machine-learned potential, ±2 kJ/mol)

reaction,type,reaction enthalpy (kJ/mol),Gibbs energy of reaction (kJ/mol),log10 K
CSCCCCC(=O)O = CCCCSC + carbon dioxide (O=C=O),loss of carbon dioxide,-26,-72,12.6